# Proton affinities, computed (isolated molecules, 298.15 K, ±2 kJ/mol)

## OB(O)Cc1nc(C(F)F)no1

ion formed: atom | proton affinity (kJ/mol)
OB(O)Cc1[nH+]c(C(F)F)no1: N | 855.7
OB(O)Cc1nc(C(F)F)[nH+]o1: N | 779.4
OB([OH2+])Cc1nc(C(F)F)no1: O | 729.4

## C=CC1CC(S(C)(=O)=O)OC1=O

C=CC1CC(S(C)(=O)=O)OC1=[OH+]: O | 816.7
C=CC1CC(S(C)(=O)=[OH+])OC1=O: O | 786.1

## Nc1cccc2cc(-c3ccccc3)[nH]c12

[NH3+]c1cccc2cc(-c3ccccc3)[nH]c12: N | 890.4

## NCCN=CCS

NCC[NH+]=CCS: N | 954.7
[NH3+]CCN=CCS: N | 946.4

## Cc1ncc(S)cn1

Cc1ncc(S)c[nH+]1: N | 908.3
Cc1ncc([SH2+])cn1: S | 751.2

## CC(=O)OCN(C=O)CN

CC(=O)OCN(C=O)C[NH3+]: N | 942.8
CC(=O)OCN(C=[OH+])CN: O | 906.6

## COc1ccc(C(N)COC(C)=O)cc1

COc1ccc(C([NH3+])COC(C)=O)cc1: N | 963.8
C[OH+]c1ccc(C(N)COC(C)=O)cc1: O | 796.2

## ONc1ccccc1Br

O[NH2+]c1ccccc1Br: N | 863.4

## O=C(O)CN1CC1

O=C(O)C[NH+]1CC1: N | 923.7

## C=CCC=NCN(C)C

C=CCC=NC[NH+](C)C: N | 968.0
C=CCC=[NH+]CN(C)C: N | 960.4